Enthalpies of homolysis, computed (isolated molecules, 298.15 K, ±0.6 kcal/mol)

CNC(=O)C(N)[N+](=O)[O-]:

bond: radicals formed | enthalpy of homolysis (kcal/mol)
- N-H: C[N]C(=O)C(N)[N+](=O)[O-] + hydrogen atom ([H]) | 108.3
- N-H: CNC(=O)C([NH])[N+](=O)[O-] + hydrogen atom ([H]) | 103.2
- C-N: C[NH] + NC([C]=O)[N+](=O)[O-] | 100.9
- C-N: methyl radical ([CH3]) + [NH]C(=O)C(N)[N+](=O)[O-] | 97.0
- C-H: [CH2]NC(=O)C(N)[N+](=O)[O-] + hydrogen atom ([H]) | 92.8
- C-N: CNC(=O)[CH][N+](=O)[O-] + amino radical ([NH2]) | 85.8
- C-H: CNC(=O)[C](N)[N+](=O)[O-] + hydrogen atom ([H]) | 74.1
- C-C: CN[C]=O + N[CH][N+](=O)[O-] | 70.3
- C-N: CNC(=O)[CH]N + O=[N+][O-] | 44.9

CNC(=O)C(N)c1ccc(C(F)(F)F)cc1:

- C-F: CNC(=O)C(N)c1ccc([C](F)F)cc1 + fluorine atom ([F]) | 119.3
- C-H: CNC(=O)C(N)c1c[c]c(C(F)(F)F)cc1 + hydrogen atom ([H]) | 114.0
- C-H: CNC(=O)C(N)c1[c]cc(C(F)(F)F)cc1 + hydrogen atom ([H]) | 113.0
- C-C: CNC(=O)C(N)c1cc[c]cc1 + F[C](F)F | 110.9
- N-H: C[N]C(=O)C(N)c1ccc(C(F)(F)F)cc1 + hydrogen atom ([H]) | 108.2
- N-H: CNC(=O)C([NH])c1ccc(C(F)(F)F)cc1 + hydrogen atom ([H]) | 101.4
- C-N: C[NH] + NC([C]=O)c1ccc(C(F)(F)F)cc1 | 99.8
- C-N: methyl radical ([CH3]) + [NH]C(=O)C(N)c1ccc(C(F)(F)F)cc1 | 97.7
- C-H: [CH2]NC(=O)C(N)c1ccc(C(F)(F)F)cc1 + hydrogen atom ([H]) | 93.5
- C-C: CNC(=O)[CH]N + FC(F)(F)c1cc[c]cc1 | 86.8
- C-H: CNC(=O)[C](N)c1ccc(C(F)(F)F)cc1 + hydrogen atom ([H]) | 76.7
- C-N: CNC(=O)[CH]c1ccc(C(F)(F)F)cc1 + amino radical ([NH2]) | 76.4
- C-C: CN[C]=O + N[CH]c1ccc(C(F)(F)F)cc1 | 69.3

CNC(=O)C(N)c1ccc(F)cc1:

- C-F: CNC(=O)C(N)c1cc[c]cc1 + fluorine atom ([F]) | 126.7
- C-H: CNC(=O)C(N)c1c[c]c(F)cc1 + hydrogen atom ([H]) | 115.0
- C-H: CNC(=O)C(N)c1[c]cc(F)cc1 + hydrogen atom ([H]) | 113.3
- N-H: C[N]C(=O)C(N)c1ccc(F)cc1 + hydrogen atom ([H]) | 108.8
- N-H: CNC(=O)C([NH])c1ccc(F)cc1 + hydrogen atom ([H]) | 101.1
- C-N: C[NH] + NC([C]=O)c1ccc(F)cc1 | 99.3
- C-N: methyl radical ([CH3]) + [NH]C(=O)C(N)c1ccc(F)cc1 | 97.8
- C-H: [CH2]NC(=O)C(N)c1ccc(F)cc1 + hydrogen atom ([H]) | 93.4
- C-C: CNC(=O)[CH]N + Fc1cc[c]cc1 | 87.1
- C-H: CNC(=O)[C](N)c1ccc(F)cc1 + hydrogen atom ([H]) | 77.2
- C-N: CNC(=O)[CH]c1ccc(F)cc1 + amino radical ([NH2]) | 72.9
- C-C: CN[C]=O + N[CH]c1ccc(F)cc1 | 71.0

CNC(=O)C(N)c1ccc([N+](=O)[O-])cc1:

- C-H: CNC(=O)C(N)c1c[c]c([N+](=O)[O-])cc1 + hydrogen atom ([H]) | 115.3
- C-H: CNC(=O)C(N)c1[c]cc([N+](=O)[O-])cc1 + hydrogen atom ([H]) | 113.0
- N-H: C[N]C(=O)C(N)c1ccc([N+](=O)[O-])cc1 + hydrogen atom ([H]) | 108.3
- N-H: CNC(=O)C([NH])c1ccc([N+](=O)[O-])cc1 + hydrogen atom ([H]) | 101.6
- C-N: C[NH] + NC([C]=O)c1ccc([N+](=O)[O-])cc1 | 99.3
- C-N: methyl radical ([CH3]) + [NH]C(=O)C(N)c1ccc([N+](=O)[O-])cc1 | 98.0
- C-H: [CH2]NC(=O)C(N)c1ccc([N+](=O)[O-])cc1 + hydrogen atom ([H]) | 93.6
- C-C: CNC(=O)[CH]N + O=[N+]([O-])c1cc[c]cc1 | 87.2
- C-H: CNC(=O)[C](N)c1ccc([N+](=O)[O-])cc1 + hydrogen atom ([H]) | 76.0
- C-N: CNC(=O)C(N)c1cc[c]cc1 + O=[N+][O-] | 74.0
- C-N: CNC(=O)[CH]c1ccc([N+](=O)[O-])cc1 + amino radical ([NH2]) | 73.1
- C-C: CN[C]=O + N[CH]c1ccc([N+](=O)[O-])cc1 | 67.5